Electron affinities of radicals, calculated (isolated molecules, 298.15 K, ±2 kJ/mol)

radical	anion	electron affinity (kJ/mol)
CC(=O)[CH]CC(C)CN	CC(=O)[CH-]CC(C)CN	200
[CH2]C(=O)CCC(C)CN	[CH2-]C(=O)CCC(C)CN	204